**Computed conformers (gas phase, atoms numbered as in the SMILES, hydrogens last, ±0.004 eV)**

CC(=O)n1nc(CO)c(/N=C\c2cnccn2)n1

conformer: shape | energy above the lowest (eV)
1: C1-C2-N4-N5 0°; N5-C6-C7-O8 94°; C6-C7-O8-H24 32°; C6-C9-N10-C11 108°; N10-C11-C12-C13 139°; hydrogen bond O8-H···N17 2.04 Å | 0.000
2: C1-C2-N4-N5 179°; N5-C6-C7-O8 97°; C6-C7-O8-H24 26°; C6-C9-N10-C11 106°; N10-C11-C12-C13 142°; hydrogen bond O8-H···N17 2.02 Å | 0.021
3: C1-C2-N4-N5 -1°; N5-C6-C7-O8 -129°; C6-C7-O8-H24 -51°; C6-C9-N10-C11 143°; N10-C11-C12-C13 -37°; hydrogen bond O8-H···N10 2.27 Å | 0.034
4: C1-C2-N4-N5 -180°; N5-C6-C7-O8 130°; C6-C7-O8-H24 51°; C6-C9-N10-C11 -145°; N10-C11-C12-C13 37°; hydrogen bond O8-H···N10 2.27 Å | 0.044
5: C1-C2-N4-N5 -179°; N5-C6-C7-O8 11°; C6-C7-O8-H24 -19°; C6-C9-N10-C11 134°; N10-C11-C12-C13 -33°; hydrogen bond O8-H···N5 2.18 Å | 0.069

CC(=O)n1nc(S[C@@H]2C[C@@](C(N)=O)(C(F)F)CCS2)nc1Cl

1: C1-C2-N4-N5 -1°; N5-C6-S7-C8 120°; C6-S7-C8-C9 67°; C9-C10-C11-N12 -8°; C10-C11-N12-H29 6°; S7 on C8 equatorial; C11 on C10 equatorial; C14 on C10 axial | 0.000
2: C1-C2-N4-N5 -1°; N5-C6-S7-C8 0°; C6-S7-C8-C9 -79°; C9-C10-C11-N12 16°; C10-C11-N12-H29 170° | 0.011
3: C1-C2-N4-N5 1°; N5-C6-S7-C8 169°; C6-S7-C8-C9 -78°; C9-C10-C11-N12 170°; C10-C11-N12-H29 -18°; S7 on C8 equatorial; C11 on C10 equatorial; C14 on C10 axial | 0.018
4: C1-C2-N4-N5 3°; N5-C6-S7-C8 -6°; C6-S7-C8-C9 61°; C9-C10-C11-N12 154°; C10-C11-N12-H29 180° | 0.093
5: C1-C2-N4-N5 3°; N5-C6-S7-C8 6°; C6-S7-C8-C9 -81°; C9-C10-C11-N12 53°; C10-C11-N12-H29 -173° | 0.099

CC(=O)n1nc2nc(O)c(CC(F)F)nc2n1

1: C1-C2-N4-N5 179°; N7-C8-O9-H21 -1°; C8-C10-C11-C12 -106°; C10-C11-C12-F13 -180° | 0.000
2: C1-C2-N4-N5 180°; N7-C8-O9-H21 0°; C8-C10-C11-C12 71°; C10-C11-C12-F13 61° | 0.002
3: C1-C2-N4-N5 1°; N7-C8-O9-H21 0°; C8-C10-C11-C12 -71°; C10-C11-C12-F13 -178° | 0.012
4: C1-C2-N4-N5 180°; N7-C8-O9-H21 2°; C8-C10-C11-C12 89°; C10-C11-C12-F13 62° | 0.052

CC(=O)n1ncc(O)n1

1: C1-C2-N4-N5 0°; C6-C7-O8-H14 -180° | 0.000
2: C1-C2-N4-N5 -180°; C6-C7-O8-H14 180° | 0.035
3: C1-C2-N4-N5 -180°; C6-C7-O8-H14 1° | 0.151
4: C1-C2-N4-N5 0°; C6-C7-O8-H14 -1° | 0.162